Enthalpies of isomers, calculated (gas phase, 298.15 K)

**C6H14OSi (±0.18 kcal/mol)**

isomer: ΔH relative to the lowest isomer listed (kcal/mol)
C/C(=C\O)[Si](C)(C)C: 0.0
C/C(=C/O)[Si](C)(C)C: 0.0

**C12H17ClN4O3 (±0.3 kcal/mol)**

CC(C)(C)/C(=N/OCN)c1cc(N)c(Cl)c(OC=O)n1: 0.0
CC(C)(C)/C(=N\OCN)c1cc(N)c(Cl)c(OC=O)n1: 2.0

**C10H18O3Si (±0.6 kcal/mol)**

C=C(CO/C=C/[Si](C)(C)C)CC(=O)O: 0.0
C=C[C@H](OC/C=C/C(=O)O)[Si](C)(C)C: 7.5